Computed conformers (isolated molecules, atoms numbered as in the SMILES, hydrogens last, ±0.1 kcal/mol)

**O=[N+]([O-])c1ccc(CC(O)O)cc1**

conformer: shape | energy above the lowest (kcal/mol)
- 1: O1-N2-C4-C5 1°; C6-C7-C8-C9 95°; C7-C8-C9-O10 67°; C8-C9-O10-H19 -178°; C8-C9-O11-H20 57° | 0.00
- 2: O1-N2-C4-C5 0°; C6-C7-C8-C9 100°; C7-C8-C9-O10 68°; C8-C9-O10-H19 -175°; C8-C9-O11-H20 -61° | 0.81
- 3: O1-N2-C4-C5 -178°; C6-C7-C8-C9 86°; C7-C8-C9-O10 -174°; C8-C9-O10-H19 180°; C8-C9-O11-H20 62° | 1.43
- 4: O1-N2-C4-C5 180°; C6-C7-C8-C9 88°; C7-C8-C9-O10 64°; C8-C9-O10-H19 -56°; C8-C9-O11-H20 56° | 2.75

**Cl[P@@H]CBr**

- 1: Cl1-P2-C3-Br4 169° | 0.00
- 2: Cl1-P2-C3-Br4 55° | 1.10
- 3: Cl1-P2-C3-Br4 -78° | 1.58

**CN(C)c1cc2nn(CN)nc2cc1F**

- 1: C1-N2-C4-C5 11°; N7-N8-C9-N10 85°; N8-C9-N10-H25 -60° | 0.00
- 2: C1-N2-C4-C5 115°; N7-N8-C9-N10 -88°; N8-C9-N10-H25 -60° | 2.91
- 3: C1-N2-C4-C5 10°; N7-N8-C9-N10 76°; N8-C9-N10-H25 161° | 3.51
- 4: C1-N2-C4-C5 114°; N7-N8-C9-N10 -101°; N8-C9-N10-H25 161° | 6.36